A distorted molecule: calculated positions (pm), displacements from the relaxed shape (pm), forces (nN, ±0.014) and work on the way back, half of force times distance (zJ); atoms in the order of the SMILES, hydrogens last

# CC(=O)O/N=C\[SiH3]

14
positions, displacements, forces, work
C 195.8 -147.1 -64.6 -2.5 -2.6 2.2 2.194 2.505 -0.875 7
C 172.2 -3.6 -21.8 -2.8 -0.5 1.7 1.546 -0.884 -0.967 3
O 256.4 80.6 -12.5 -2.9 -0.1 -2.0 0.911 0.177 0.117 1
O 47.6 35.6 4.8 2.2 1.1 0.6 -2.787 -0.356 0.190 3
N -50.8 -68.1 -15.1 -0.4 0.4 -2.3 0.079 0.398 0.530 1
C -165.1 -20.2 16.5 0.9 1.3 1.5 -0.867 -1.580 -0.913 2
Si -195.7 156.7 66.7 3.3 0.8 -3.4 -1.749 -0.540 1.645 6
H 303.3 -154.6 -84.6 -1.5 1.6 -0.6 -0.458 -0.120 0.475 0
H 145.5 -168.3 -156.1 3.3 -2.2 1.2 -0.960 -0.201 -0.859 2
H 164.1 -214.0 9.4 0.1 -0.2 0.0 -0.676 -1.604 1.578 0
H -247.2 -95.2 3.8 -3.0 0.7 -0.1 1.250 1.067 0.203 2
H -344.2 165.3 89.6 0.4 -1.5 -1.0 0.800 0.052 -0.201 0
H -127.6 181.0 193.4 1.1 -1.0 -3.1 0.219 0.161 0.283 0
H -155.6 248.6 -33.9 0.4 -0.9 0.9 0.500 0.923 -1.207 1

Sum of the work: 27 zJ. Energy above the relaxed shape: 27 zJ